## Calculated conformers (gas phase, atoms numbered as in the SMILES, hydrogens last, ±0.1 kcal/mol)

### O=C=NCc1ccc(Cl)cc1

conformer: shape | relative energy (kcal/mol)
1: C2-N3-C4-C5 -8°; N3-C4-C5-C6 -96° | 0.00
2: C2-N3-C4-C5 140°; N3-C4-C5-C6 -2° | 0.43
3: C2-N3-C4-C5 -180°; N3-C4-C5-C6 89° | 1.22

### O=C=NCc1ccco1

1: C2-N3-C4-C5 41°; N3-C4-C5-C6 114° | 0.00
2: C2-N3-C4-C5 180°; N3-C4-C5-C6 0° | 1.09

### O=C=NCc1ccncc1

1: C2-N3-C4-C5 9°; N3-C4-C5-C6 93° | 0.00
2: C2-N3-C4-C5 -150°; N3-C4-C5-C6 93° | 1.08